## Computed bonds broken and formed (gas phase, 298.15 K, bond dissociation enthalpies in kJ/mol, ±2 kJ/mol)

CC(=O)NC1CCN(OC(C)=O)C1 + O (water) → CC(=O)ON1CCC(O)C1 + CC(N)=O (acetamide): ΔH 34.2 kJ/mol
  broken: C-N in CC(=O)NC1CCN(OC(C)=O)C1 399.1, O-H in O (water) 496.4
  formed: C-O in CC(=O)ON1CCC(O)C1 394.4, N-H in CC(N)=O (acetamide) 466.9

CC(=O)NN1CCC(C#N)C1 + OO (hydrogen peroxide) → N#CC1CCN(O)C1 + CC(=O)NO: ΔH -46.9 kJ/mol
  broken: N-N in CC(=O)NN1CCC(C#N)C1 291.0, O-O in OO (hydrogen peroxide) 209.5
  formed: N-O in N#CC1CCN(O)C1 253.3, N-O in CC(=O)NO 294.1